Electron affinities of radicals (computed, isolated molecules, 298.15 K, from a machine-learned potential, ±3 kJ/mol)

radical	anion	electron affinity (kJ/mol)
COC(=O)CC(=O)Nc1cccc(C[NH])c1	COC(=O)CC(=O)Nc1cccc(C[NH-])c1	109
[CH2]C(=O)c1cccc(NC(=O)CC(=O)OC)c1	[CH2-]C(=O)c1cccc(NC(=O)CC(=O)OC)c1	207
COC(=O)CC(=O)[N]c1cccc(N(C)C)c1	COC(=O)CC(=O)[N-]c1cccc(N(C)C)c1	277
COC(=O)[CH]C(=O)Nc1cccc(N(C)C)c1	COC(=O)[CH-]C(=O)Nc1cccc(N(C)C)c1	277
COC(=O)CC(=O)[N]c1cccc(C2CC2)c1	COC(=O)CC(=O)[N-]c1cccc(C2CC2)c1	279
COC(=O)CC(=O)[N]c1cccc(C)c1	COC(=O)CC(=O)[N-]c1cccc(C)c1	279
COC(=O)[CH]C(=O)Nc1cccc(C)c1	COC(=O)[CH-]C(=O)Nc1cccc(C)c1	285
COC(=O)[CH]C(=O)Nc1cccc(C2CC2)c1	COC(=O)[CH-]C(=O)Nc1cccc(C2CC2)c1	287
COC(=O)CC(=O)[N]c1cccc(CN)c1	COC(=O)CC(=O)[N-]c1cccc(CN)c1	291
COC(=O)[CH]C(=O)Nc1cccc(CN)c1	COC(=O)[CH-]C(=O)Nc1cccc(CN)c1	294
COC(=O)[CH]C(=O)Nc1cccc(C(N)=O)c1	COC(=O)[CH-]C(=O)Nc1cccc(C(N)=O)c1	297
COC(=O)[CH]C(=O)Nc1cccc(C(=O)OC)c1	COC(=O)[CH-]C(=O)Nc1cccc(C(=O)OC)c1	299
COC(=O)[CH]C(=O)Nc1cccc(F)c1	COC(=O)[CH-]C(=O)Nc1cccc(F)c1	300
COC(=O)CC(=O)Nc1cccc(C([NH])=O)c1	COC(=O)CC(=O)Nc1cccc(C([NH-])=O)c1	301
COC(=O)CC(=O)[N]c1cccc(C(=O)OC)c1	COC(=O)CC(=O)[N-]c1cccc(C(=O)OC)c1	301
COC(=O)CC(=O)[N]c1cccc(F)c1	COC(=O)CC(=O)[N-]c1cccc(F)c1	302
COC(=O)[CH]C(=O)Nc1cccc(C(=O)O)c1	COC(=O)[CH-]C(=O)Nc1cccc(C(=O)O)c1	303
COC(=O)[CH]C(=O)Nc1cccc(Br)c1	COC(=O)[CH-]C(=O)Nc1cccc(Br)c1	304
COC(=O)CC(=O)[N]c1cccc(C(C)=O)c1	COC(=O)CC(=O)[N-]c1cccc(C(C)=O)c1	306
COC(=O)CC(=O)[N]c1cccc(C(N)=O)c1	COC(=O)CC(=O)[N-]c1cccc(C(N)=O)c1	306
CN(C)c1cccc([N]C(=O)C[N+](=O)[O-])c1	CN(C)c1cccc([N-]C(=O)C[N+](=O)[O-])c1	307
COC(=O)[CH]C(=O)Nc1cccc(C(C)=O)c1	COC(=O)[CH-]C(=O)Nc1cccc(C(C)=O)c1	307
COC(=O)[CH]C(=O)Nc1cccc(C(F)(F)F)c1	COC(=O)[CH-]C(=O)Nc1cccc(C(F)(F)F)c1	309
COC(=O)CC(=O)[N]c1cccc(C(=O)O)c1	COC(=O)CC(=O)[N-]c1cccc(C(=O)O)c1	310
COC(=O)CC(=O)[N]c1cccc(Br)c1	COC(=O)CC(=O)[N-]c1cccc(Br)c1	312
COC(=O)CC(=O)[N]c1cccc(C(F)(F)F)c1	COC(=O)CC(=O)[N-]c1cccc(C(F)(F)F)c1	322
COC(=O)CC(=O)Nc1cccc(C([O])=O)c1	COC(=O)CC(=O)Nc1cccc(C(=O)[O-])c1	354